Deprotonation enthalpy by substituent, computed (isolated molecules, 298.15 K, ±0.6 kcal/mol)

{"substituent": "nitro", "molecule": "NC(=O)c1cccc(C(=O)NC[N+](=O)[O-])c1", "product": "NC(=O)c1cccc(C(=O)N[CH-][N+](=O)[O-])c1", "deprotonation_enthalpy_kcal_per_mol": 337.8}
{"substituent": "formyl", "molecule": "NC(=O)c1cccc(C(=O)NCC=O)c1", "product": "NC(=O)c1cccc(C(=O)N[CH-]C=O)c1", "deprotonation_enthalpy_kcal_per_mol": 342.5}
{"substituent": "acetyl", "molecule": "CC(=O)CNC(=O)c1cccc(C(N)=O)c1", "product": "CC(=O)[CH-]NC(=O)c1cccc(C(N)=O)c1", "deprotonation_enthalpy_kcal_per_mol": 345.3}
{"substituent": "carboxy", "molecule": "NC(=O)c1cccc(C(=O)NCC(=O)O)c1", "product": "NC(=O)c1cccc(C(=O)N[CH-]C(=O)O)c1", "deprotonation_enthalpy_kcal_per_mol": 349.0}
{"substituent": "carbamoyl", "molecule": "NC(=O)CNC(=O)c1cccc(C(N)=O)c1", "product": "NC(=O)[CH-]NC(=O)c1cccc(C(N)=O)c1", "deprotonation_enthalpy_kcal_per_mol": 351.0}
{"substituent": "methoxycarbonyl", "molecule": "COC(=O)CNC(=O)c1cccc(C(N)=O)c1", "product": "COC(=O)[CH-]NC(=O)c1cccc(C(N)=O)c1", "deprotonation_enthalpy_kcal_per_mol": 352.3}
{"substituent": "cyano", "molecule": "N#CCNC(=O)c1cccc(C(N)=O)c1", "product": "N#C[CH-]NC(=O)c1cccc(C(N)=O)c1", "deprotonation_enthalpy_kcal_per_mol": 354.2}
{"substituent": "methylsulfonyl", "molecule": "CS(=O)(=O)CNC(=O)c1cccc(C(N)=O)c1", "product": "CS(=O)(=O)[CH-]NC(=O)c1cccc(C(N)=O)c1", "deprotonation_enthalpy_kcal_per_mol": 354.4}